Calculated bond dissociation enthalpies (gas phase, 298.15 K, machine-learned potential, ±0.5 kcal/mol)

N#CCC(=O)Nc1cccc(C2CC2)c1:

bond,radicals formed,bond dissociation enthalpy (kcal/mol)
C-C,[CH2]C#N + O=[C]Nc1cccc(C2CC2)c1,79.7
C-N,N#CC[C]=O + [NH]c1cccc(C2CC2)c1,87.8
C-H,N#C[CH]C(=O)Nc1cccc(C2CC2)c1 + hydrogen atom ([H]),91.0
C-H,N#CCC(=O)Nc1cccc([C]2CC2)c1 + hydrogen atom ([H]),98.2
N-H,N#CCC(=O)[N]c1cccc(C2CC2)c1 + hydrogen atom ([H]),101.2
C-H,N#CCC(=O)Nc1cccc(C2[CH]C2)c1 + hydrogen atom ([H]),109.3
C-H,N#CCC(=O)Nc1[c]c(C2CC2)ccc1 + hydrogen atom ([H]),112.6
C-H,N#CCC(=O)Nc1c[c]cc(C2CC2)c1 + hydrogen atom ([H]),113.0
C-H,N#CCC(=O)Nc1cc[c]c(C2CC2)c1 + hydrogen atom ([H]),113.2
C-C,N#CCC(=O)Nc1c[c]ccc1 + [CH]1CC1,113.3
C-N,N#CCC([NH])=O + [c]1cccc(C2CC2)c1,113.7
C-H,N#CCC(=O)Nc1[c]ccc(C2CC2)c1 + hydrogen atom ([H]),113.9
C-C,[C]#N + [CH2]C(=O)Nc1cccc(C2CC2)c1,116.1

C=CC1CCCC1CC:

bond,radicals formed,bond dissociation enthalpy (kcal/mol)
C-H,C=C[C]1CCCC1CC + hydrogen atom ([H]),82.6
C-C,C=CC1[CH]CCC1 + ethyl radical ([CH2]C),86.1
C-C,[CH2]C1CCCC1C=C + methyl radical ([CH3]),89.6
C-H,C=CC1C[CH]CC1CC + hydrogen atom ([H]),96.2
C-H,C=CC1[CH]CCC1CC + hydrogen atom ([H]),96.6
C-H,C=CC1CC[CH]C1CC + hydrogen atom ([H]),96.6
C-H,C=CC1CCC[C]1CC + hydrogen atom ([H]),97.0
C-C,vinyl radical ([CH]=C) + CCC1[CH]CCC1,98.1
C-H,C=CC1CCCC1[CH]C + hydrogen atom ([H]),98.6
C-H,[CH2]CC1CCCC1C=C + hydrogen atom ([H]),101.3
C-H,C=[C]C1CCCC1CC + hydrogen atom ([H]),107.9
C-H,[CH]=CC1CCCC1CC + hydrogen atom ([H]),111.1

c1[nH]c(C2CC2)nc1C1CC1:

bond,radicals formed,bond dissociation enthalpy (kcal/mol)
N-H,C1=C(C2CC2)N=C(C2CC2)[N]1 + hydrogen atom ([H]),86.3
C-H,c1[nH]c([C]2CC2)nc1C1CC1 + hydrogen atom ([H]),99.3
C-H,c1[nH]c(C2CC2)nc1[C]1CC1 + hydrogen atom ([H]),100.5
C-H,[CH]1CC1c1c[nH]c(C2CC2)n1 + hydrogen atom ([H]),108.6
C-H,[CH]1CC1c1nc(C2CC2)c[nH]1 + hydrogen atom ([H]),110.3
C-C,[c]1c[nH]c(C2CC2)n1 + [CH]1CC1,119.3
C-C,[c]1nc(C2CC2)c[nH]1 + [CH]1CC1,119.4
C-H,[c]1[nH]c(C2CC2)nc1C1CC1 + hydrogen atom ([H]),120.5